Computed geometry (gas phase, Å, at the energy minimum):

20
C10H7NO2
C -0.990 2.527 1.776
C 0.183 2.429 1.036
H 2.145 -2.363 -2.595
H -1.154 3.384 2.413
C -1.742 0.422 0.888
H 0.585 -3.077 -2.107
C 1.383 -2.393 -1.821
C -1.953 1.523 1.701
C 1.959 -2.847 -0.558
H 0.929 3.208 1.096
C -0.566 0.324 0.137
C -0.376 -0.890 -0.681
C 0.795 -0.995 -1.667
O -1.133 -1.841 -0.664
N 2.415 -3.163 0.455
H 1.305 1.264 -0.367
O 1.148 -0.069 -2.352
H -2.863 1.601 2.279
C 0.398 1.331 0.212
H -2.470 -0.373 0.820
SMILES: N#CCC(=O)C(=O)c1ccccc1

18
C8H9Cl
H -2.581 -0.938 1.177
C 2.066 -0.261 -0.566
H 2.434 1.335 0.844
C 1.668 0.668 0.468
C -0.083 -0.277 -1.834
C 1.284 -0.683 -1.595
H 1.760 -1.270 -2.370
Cl -2.689 1.382 1.478
H -1.560 -0.386 2.519
C 0.420 0.773 0.962
H -0.203 -1.219 0.655
C -0.973 0.021 -0.869
H 3.112 -0.541 -0.593
C -1.848 -0.199 1.488
H -0.390 -0.190 -2.869
H -1.943 0.431 -1.121
H 0.165 1.569 1.650
C -0.640 -0.215 0.575
SMILES: ClCC1C=CC=CC=C1

31
C13H13F3OS
H 0.264 2.035 -2.819
H -0.316 -3.648 0.465
C 0.504 1.357 -0.799
C -0.214 1.906 -1.857
H 3.214 -2.334 0.580
O 2.294 -0.192 -0.270
C -2.165 2.056 -0.466
C -3.594 2.475 -0.287
C 2.203 -2.463 0.193
F -3.695 3.790 -0.039
H -2.105 2.679 -2.519
C -1.545 2.263 -1.694
H 2.133 -3.413 -0.333
H 0.906 -2.142 3.398
C 1.957 1.009 -0.975
H -1.951 1.334 1.542
S 1.248 -1.574 -2.263
H 2.649 -1.959 2.806
C 1.212 -2.422 1.334
H 2.596 1.765 -0.523
H -0.606 -1.929 0.303
C 1.927 -1.362 -0.798
C -0.125 1.154 0.427
C 1.611 -2.158 2.579
F -4.324 2.233 -1.381
F -4.181 1.841 0.733
C -0.220 -2.692 0.982
H -0.844 -2.711 1.873
H 2.203 0.898 -2.030
H 0.425 0.706 1.244
C -1.459 1.501 0.595
SMILES: C=C(C)CC(=S)OCc1ccc(C(F)(F)F)cc1

18
C5H9NO3
C 1.080 -0.391 0.033
H 1.940 -0.282 0.690
O -2.362 0.914 0.251
N 0.928 -0.398 -2.395
H -0.436 -1.100 2.229
C -1.386 0.049 -0.074
C -0.275 -0.026 2.129
C 1.485 0.195 -1.306
H 0.623 0.237 2.683
H 0.833 -1.448 -0.056
H 0.114 -0.975 -2.270
H 1.068 0.056 -3.280
C -0.100 0.353 0.656
O -1.568 -0.869 -0.837
H -3.152 0.632 -0.228
O 2.262 1.129 -1.385
H -1.122 0.495 2.570
H 0.067 1.430 0.588
SMILES: C[C@@H](CC(N)=O)C(=O)O

35
C17H12N2O4
C 0.867 -1.847 2.649
C 0.970 0.429 -1.260
O 0.222 -0.601 0.725
C 1.771 1.437 -3.288
C -1.093 1.324 2.446
C 0.250 -0.760 2.107
H -2.678 -1.152 -2.732
C -0.453 -0.032 4.311
H -2.793 -2.101 -4.232
C -0.101 -0.083 -3.349
H 0.157 -1.288 5.942
O -1.173 -0.605 -5.379
H -0.698 -0.904 -1.446
C 1.862 1.275 -1.908
H 1.334 -2.912 4.468
C -0.016 -0.255 -1.972
H 2.492 2.314 -4.817
H 1.375 -2.546 2.000
H -1.587 -2.508 -2.989
C -2.113 -1.695 -3.490
C 0.195 -1.161 4.871
C 1.109 0.302 0.213
C 0.839 -2.047 4.052
C -0.429 0.182 2.915
O 2.665 2.275 -3.873
H 0.704 0.874 -5.079
C -1.703 2.122 3.377
C -1.135 -0.781 -4.179
H -1.125 1.569 1.394
H -2.234 3.019 3.099
O 1.891 0.910 0.889
N -1.699 1.867 4.714
N -1.088 0.816 5.171
C 0.795 0.761 -4.006
H 2.618 1.801 -1.344
SMILES: CC(=O)c1cc(O)cc(C(=O)Oc2cccc3nnccc23)c1

32
C13H16O3
H -2.433 0.085 1.054
C -1.275 1.317 -1.971
H 2.356 1.497 -4.445
H 0.661 -3.419 3.678
C -2.311 0.782 -0.991
C -0.105 0.338 -2.101
H -0.885 2.274 -1.618
H -0.460 -0.599 -2.537
H -1.330 1.428 0.811
H 1.345 -0.658 -0.835
H 0.713 1.224 1.999
C 0.103 -2.101 2.081
C 1.268 -0.091 3.591
C 0.105 -0.798 1.587
O 2.163 0.669 -4.933
C 0.674 -2.402 3.314
H -0.906 -1.422 -0.160
H -0.352 -2.889 1.493
O 1.160 0.104 -4.070
H 1.722 0.698 4.175
C 0.933 0.913 -3.018
C 0.525 0.057 -0.734
O 1.522 1.958 -2.876
H -2.749 -0.137 -1.391
H -1.725 1.490 -2.949
H 1.704 -1.626 5.030
C -0.516 -0.483 0.250
C 0.697 0.204 2.360
C -1.688 0.493 0.370
C 1.259 -1.396 4.073
H 0.951 0.987 -0.350
H -3.125 1.501 -0.887
SMILES: O=C(OO)[C@@H]1CCC[C@H](c2ccccc2)C1